Bond dissociation enthalpy by substituent, calculated (gas phase, 298.15 K, ±0.5 kcal/mol)

substituent: molecule, product, bond dissociation enthalpy (kcal/mol)
- carbamoyl: COCNC(=O)NCC(N)=O, CO[CH]NC(=O)NCC(N)=O + [H], 94.1
- vinyl: C=CCNC(=O)NCOC, C=CCNC(=O)N[CH]OC + [H], 95.0
- methylthio: COCNC(=O)NCSC, CO[CH]NC(=O)NCSC + [H], 95.1
- methoxycarbonyl: COCNC(=O)NCC(=O)OC, CO[CH]NC(=O)NCC(=O)OC + [H], 95.7
- ethynyl: C#CCNC(=O)NCOC, C#CCNC(=O)N[CH]OC + [H], 95.9
- bromo: COCNC(=O)NCBr, CO[CH]NC(=O)NCBr + [H], 96.5
- benzyl: COCNC(=O)NCCc1ccccc1, CO[CH]NC(=O)NCCc1ccccc1 + [H], 97.0
- trifluoromethyl: COCNC(=O)NCC(F)(F)F, CO[CH]NC(=O)NCC(F)(F)F + [H], 97.0